Conformers (computed, isolated molecules, atoms numbered as in the SMILES, hydrogens last, ±0.1 kcal/mol):

**O=C(O)[C@H]1SCC[C@H]1Br**

| conformer | shape | ΔE (kcal/mol) |
| --- | --- | --- |
| 1 | O1-C2-O3-H10 0°; O1-C2-C4-S5 -70° | 0.00 |
| 2 | O1-C2-O3-H10 1°; O1-C2-C4-S5 111° | 0.73 |
| 3 | O1-C2-O3-H10 -2°; O1-C2-C4-S5 2° | 1.50 |
| 4 | O1-C2-O3-H10 178°; O1-C2-C4-S5 163° | 1.52 |
| 5 | O1-C2-O3-H10 1°; O1-C2-C4-S5 -175° | 1.92 |

**O=C(O)[C@H]1SCC[C@@H]1Br**

| conformer | shape | ΔE (kcal/mol) |
| --- | --- | --- |
| 1 | O1-C2-O3-H10 3°; O1-C2-C4-S5 -103° | 0.00 |
| 2 | O1-C2-O3-H10 2°; O1-C2-C4-S5 -97° | 0.87 |
| 3 | O1-C2-O3-H10 178°; O1-C2-C4-S5 -176° | 1.80 |
| 4 | O1-C2-O3-H10 -2°; O1-C2-C4-S5 90° | 1.83 |
| 5 | O1-C2-O3-H10 -1°; O1-C2-C4-S5 94° | 2.03 |

**O=C(O)[C@H]1SCCC[C@@H]1C(F)F**

| conformer | shape | ΔE (kcal/mol) |
| --- | --- | --- |
| 1 | O1-C2-O3-H13 175°; O1-C2-C4-S5 -153°; C8-C9-C10-F11 176°; C2 on C4 axial; C10 on C9 axial | 0.00 |
| 2 | O1-C2-O3-H13 2°; O1-C2-C4-S5 -101°; C8-C9-C10-F11 55°; C2 on C4 equatorial; C10 on C9 equatorial | 0.07 |
| 3 | O1-C2-O3-H13 -1°; O1-C2-C4-S5 -30°; C8-C9-C10-F11 173°; C2 on C4 axial; C10 on C9 axial | 0.17 |
| 4 | O1-C2-O3-H13 -1°; O1-C2-C4-S5 110°; C8-C9-C10-F11 170°; C2 on C4 axial; C10 on C9 axial | 1.22 |
| 5 | O1-C2-O3-H13 -2°; O1-C2-C4-S5 105°; C8-C9-C10-F11 60°; C2 on C4 equatorial; C10 on C9 equatorial | 1.36 |

**O=C(O)[C@H]1SCS[C@]2(O)C[C@H](F)[C@H]3CCC[C@@H]3N[C@H]12**

| conformer | shape | ΔE (kcal/mol) |
| --- | --- | --- |
| 1 | O1-C2-O3-H20 3°; O1-C2-C4-S5 -100°; S7-C8-O9-H24 78° | 0.00 |
| 2 | O1-C2-O3-H20 -4°; O1-C2-C4-S5 -8°; S7-C8-O9-H24 -44°; C2 on C4 axial; O9 on C8 axial; C10 on C8 equatorial; N18 on C19 axial | 0.01 |
| 3 | O1-C2-O3-H20 2°; O1-C2-C4-S5 166°; S7-C8-O9-H24 -49°; C2 on C4 axial; O9 on C8 axial; C10 on C8 equatorial; N18 on C19 axial | 0.98 |
| 4 | O1-C2-O3-H20 0°; O1-C2-C4-S5 -77°; S7-C8-O9-H24 -58° | 1.56 |
| 5 | O1-C2-O3-H20 -4°; O1-C2-C4-S5 -7°; S7-C8-O9-H24 -45°; C2 on C4 axial; O9 on C8 axial; C10 on C8 equatorial; N18 on C19 axial | 1.76 |

**O=C(O)[C@H]1SCS[C@]2(O)C[C@H](F)[C@@H]3CCC[C@H]3N[C@@H]12**

| conformer | shape | ΔE (kcal/mol) |
| --- | --- | --- |
| 1 | O1-C2-O3-H20 2°; O1-C2-C4-S5 -90°; S7-C8-O9-H24 81°; C2 on C4 axial; O9 on C8 axial; C10 on C8 equatorial; N18 on C19 equatorial; hydrogen bond O9-H···O1 1.80 Å | 0.00 |
| 2 | O1-C2-O3-H20 2°; O1-C2-C4-S5 -79°; S7-C8-O9-H24 130°; hydrogen bond O9-H···N18 1.84 Å; hydrogen bond N18-H···O1 2.01 Å | 2.62 |
| 3 | O1-C2-O3-H20 169°; O1-C2-C4-S5 -141°; S7-C8-O9-H24 105°; C2 on C4 axial; O9 on C8 axial; C10 on C8 equatorial; N18 on C19 equatorial; hydrogen bond O9-H···O1 1.81 Å; hydrogen bond N18-H···O1 2.22 Å | 2.86 |

**O=C(O)[C@H]1SCS[C@]2(O)C[C@@H](F)[C@H]3CCC[C@@H]3N[C@@H]12**

| conformer | shape | ΔE (kcal/mol) |
| --- | --- | --- |
| 1 | O1-C2-O3-H20 -174°; O1-C2-C4-S5 -8°; S7-C8-O9-H24 -69°; C2 on C4 axial; O9 on C8 axial; C10 on C8 equatorial; N18 on C19 equatorial; hydrogen bond O3-H···N18 1.82 Å | 0.00 |
| 2 | O1-C2-O3-H20 2°; O1-C2-C4-S5 -87°; S7-C8-O9-H24 78°; C2 on C4 axial; O9 on C8 axial; C10 on C8 equatorial; N18 on C19 equatorial; hydrogen bond O9-H···O1 1.79 Å | 0.44 |
| 3 | O1-C2-O3-H20 179°; O1-C2-C4-S5 81°; S7-C8-O9-H24 -79°; hydrogen bond O3-H···N18 1.69 Å | 1.05 |
| 4 | O1-C2-O3-H20 -4°; O1-C2-C4-S5 -10°; S7-C8-O9-H24 -89° | 1.80 |
| 5 | O1-C2-O3-H20 167°; O1-C2-C4-S5 101°; S7-C8-O9-H24 -103°; C2 on C4 axial; O9 on C8 axial; C10 on C8 equatorial; N18 on C19 equatorial; hydrogen bond O3-H···O9 1.68 Å | 2.34 |